Reaction enthalpies from bond strengths, computed (gas phase, 298.15 K, bond dissociation enthalpies in kcal/mol, machine-learned potential, ±0.5 kcal/mol)

O=[N+]([O-])NCC=CCF + CCl -> CCN[N+](=O)[O-] + FCC=CCl; broken C-C in O=[N+]([O-])NCC=CCF 95.4, C-Cl in CCl 83.6; formed C-C in CCN[N+](=O)[O-] 84.7, C-Cl in FCC=CCl 94.8; ΔH 179.0 - 179.5 = -0.5 kcal/mol